## Computed isomers (gas phase, 298.15 K)

### C13H18O2Si (±0.7 kcal/mol)

isomer	enthalpy above the lowest of these (kcal/mol)
C[Si](C)(C)/C=C/[C@H](C=O)Oc1ccccc1	28.8
COc1ccc(CC(=C=O)[Si](C)(C)C)cc1	19.8
C[Si](C)(C)C(=O)CC(=O)Cc1ccccc1	7.4
C[Si](C)(C)C(=O)CCC(=O)c1ccccc1	5.1
C[Si](C)(C)/C(O)=C/C(=O)Cc1ccccc1	2.2
COC(=O)c1cccc(/C=C/[Si](C)(C)C)c1	1.8
CC(=O)O/C=C\c1cccc([Si](C)(C)C)c1	1.6
C[Si](C)(C)CC(=O)C(=O)Cc1ccccc1	0.0

### C12H17N3OS (±0.3 kcal/mol)

isomer	enthalpy above the lowest of these (kcal/mol)
N#C[C@H]1CN[C@]2(S[C@]34C[C@@H]3COCN4)C[C@@H]2C1	39.3
N#C[C@H]1CN[C@]2(S[C@]34C[C@H]3COCN4)C[C@H]2C1	31.3
N#C[C@H]1CN[C@]2(S[C@]34C[C@H]3COCN4)C[C@@H]2C1	0.0

### C3H4N6O4 (±0.2 kcal/mol)

isomer	enthalpy above the lowest of these (kcal/mol)
CO/C(=N\O)n1nnnc1[N+](=O)[O-]	2.8
CO/C(=N/O)n1nnnc1[N+](=O)[O-]	0.0